## Bonds broken and formed, calculated (isolated molecules, 298.15 K, bond dissociation enthalpies in kJ/mol, ±2 kJ/mol)

C=Cc1coc(O)n1 + N (ammonia) -> C=Cc1coc(N)n1 + O (water)
Broken: C-O in C=Cc1coc(O)n1 510, N-H in N (ammonia) 449
Formed: C-N in C=Cc1coc(N)n1 483, O-H in O (water) 496
ΔH = 959 - 979 = -20 kJ/mol